Geometry and vibrations of Cl[C@@H](OCc1nccs1)c1cncnc1, C9H8ClN3OS, calculated (isolated molecules, Å, at the energy minimum)

Harmonic vibrations (cm^-1): 15, 22, 27, 65, 99, 140, 154, 219, 258, 312, 341, 402, 406, 447, 506, 539, 598, 636, 640, 689, 720, 732, 741, 752, 786, 872, 896, 910, 934, 964, 995, 1017, 1025, 1063, 1082, 1109, 1138, 1188, 1197, 1214, 1222, 1260, 1297, 1309, 1355, 1374, 1398, 1413, 1454, 1460, 1478, 1497, 1540, 1612, 1640, 3071, 3096, 3144, 3164, 3191, 3197, 3234, 3266
Zero-point energy: 4.496 eV
Entropy at 298.15 K (vibrations below 60 cm^-1 counted as 60): 487.6 J/(mol K)
Rotational constants (GHz): 0.824, 0.269, 0.242

23
Cl[C@@H](OCc1nccs1)c1cncnc1 C9H8ClN3OS
Cl -2.521 -0.763 -1.225
C -0.859 -0.464 -0.533
O -0.831 -0.794 0.808
C -1.530 0.124 1.650
C -0.763 1.395 1.829
N -0.805 2.386 0.980
C 0.047 3.387 1.369
C 0.738 3.158 2.521
S 0.319 1.627 3.150
C 0.131 -1.306 -1.263
C 0.920 -0.778 -2.272
N 1.815 -1.510 -2.938
C 1.905 -2.786 -2.569
N 1.206 -3.403 -1.613
C 0.318 -2.652 -0.965
H -0.694 0.600 -0.700
H -1.655 -0.392 2.597
H -2.510 0.347 1.225
H 0.120 4.281 0.770
H 1.444 3.801 3.018
H 0.834 0.264 -2.556
H 2.627 -3.391 -3.101
H -0.258 -3.130 -0.184